Geometry and vibrations of CC(=O)n1cnc(C(=O)O)c1, C6H6N2O3 (computed, gas phase, Å, at the energy minimum):

17
CC(=O)n1cnc(C(=O)O)c1 C6H6N2O3
C -2.523 -0.875 0.807
C -2.042 0.343 0.079
O -2.745 1.233 -0.316
N -0.641 0.410 -0.141
C -0.007 1.446 -0.791
N 1.279 1.256 -0.854
C 1.505 0.047 -0.220
C 2.870 -0.503 -0.094
O 3.122 -1.542 0.451
O 3.814 0.270 -0.651
C 0.339 -0.492 0.227
H -3.599 -0.801 0.915
H -2.056 -0.941 1.788
H -2.269 -1.775 0.249
H -0.560 2.282 -1.178
H 3.373 1.048 -1.025
H 0.140 -1.405 0.753

Vibrational wavenumbers, cm⁻¹: 69, 79, 127, 134, 165, 232, 248, 333, 426, 512, 566, 583, 620, 649, 661, 673, 744, 764, 823, 885, 972, 979, 1033, 1064, 1091, 1174, 1231, 1264, 1306, 1348, 1384, 1405, 1438, 1480, 1490, 1535, 1615, 1811, 1837, 3059, 3133, 3183, 3286, 3303, 3693
Zero-point energy: 325 kJ/mol
Entropy at 298.15 K (vibrations below 60 cm^-1 counted as 60): 410.2 J/(mol K)
Rotational constants (GHz): 3.021, 0.625, 0.519